Conformers, computed (isolated molecules, atoms numbered as in the SMILES, hydrogens last, machine-learned potential, ±0.4 kJ/mol)

**CSCC(=O)CP(C)C**

conformer: shape | energy above the lowest (kJ/mol)
- 1: C1-S2-C3-C4 67°; S2-C3-C4-O5 -100°; C3-C4-C6-P7 83°; C4-C6-P7-C8 74° | 0.00
- 2: C1-S2-C3-C4 63°; S2-C3-C4-O5 -118°; C3-C4-C6-P7 -113°; C4-C6-P7-C8 176° | 3.08
- 3: C1-S2-C3-C4 -72°; S2-C3-C4-O5 83°; C3-C4-C6-P7 57°; C4-C6-P7-C8 72° | 4.43
- 4: C1-S2-C3-C4 67°; S2-C3-C4-O5 -99°; C3-C4-C6-P7 102°; C4-C6-P7-C8 -173° | 8.61

**CC(C)[C@@H](O)/C=C/C(=O)C(N)=O**

- 1: C1-C2-C4-O5 57°; C2-C4-O5-H21 179°; C2-C4-C6-C7 120°; C6-C7-C8-O9 0°; C7-C8-C10-N11 180° | 0.00
- 2: C1-C2-C4-O5 -62°; C2-C4-O5-H21 -179°; C2-C4-C6-C7 -113°; C6-C7-C8-O9 1°; C7-C8-C10-N11 177° | 0.66
- 3: C1-C2-C4-O5 -60°; C2-C4-O5-H21 -170°; C2-C4-C6-C7 -118°; C6-C7-C8-O9 174°; C7-C8-C10-N11 175° | 3.30
- 4: C1-C2-C4-O5 -62°; C2-C4-O5-H21 -173°; C2-C4-C6-C7 -114°; C6-C7-C8-O9 172°; C7-C8-C10-N11 172° | 3.64
- 5: C1-C2-C4-O5 179°; C2-C4-O5-H21 61°; C2-C4-C6-C7 -122°; C6-C7-C8-O9 1°; C7-C8-C10-N11 -177° | 3.82